Calculated bonds broken and formed (isolated molecules, 298.15 K, bond dissociation enthalpies in kcal/mol, ±0.5 kcal/mol)

NCSCC1CC1 + chloromethane (CCl) -> methane (C) + NCSCC1CC1Cl
Broken: H-C in NCSCC1CC1 108.7, C-Cl in chloromethane (CCl) 83.6
Formed: H-C in methane (C) 104.7, C-Cl in NCSCC1CC1Cl 92.5
ΔH = 192.3 - 197.2 = -4.9 kcal/mol

C=CCOCC=O + water (O) -> vinyl alcohol (C=CO) + COCC=O
Broken: C-C in C=CCOCC=O 97.2, O-H in water (O) 118.6
Formed: C-O in vinyl alcohol (C=CO) 109.7, C-H in COCC=O 96.6
ΔH = 215.8 - 206.3 = 9.5 kcal/mol

NC(=O)CN=CCS + hydrogen chloride (Cl) -> SCCl + C=NCC(N)=O
Broken: C-C in NC(=O)CN=CCS 85.4, Cl-H in hydrogen chloride (Cl) 103.0
Formed: C-Cl in SCCl 76.0, C-H in C=NCC(N)=O 98.5
ΔH = 188.4 - 174.5 = 13.9 kcal/mol

CN(C)CNC(=O)CCCl + hydrogen chloride (Cl) -> ClCCCl + CN(C)CNC=O
Broken: C-C in CN(C)CNC(=O)CCCl 87.4, Cl-H in hydrogen chloride (Cl) 103.0
Formed: C-Cl in ClCCCl 83.6, C-H in CN(C)CNC=O 93.1
ΔH = 190.4 - 176.7 = 13.7 kcal/mol

O=CC(=O)c1ccc(C(F)(F)F)cc1 + chlorine (ClCl) -> FC(F)(F)c1ccc(Cl)cc1 + O=CC(=O)Cl
Broken: C-C in O=CC(=O)c1ccc(C(F)(F)F)cc1 95.3, Cl-Cl in chlorine (ClCl) 57.8
Formed: C-Cl in FC(F)(F)c1ccc(Cl)cc1 96.7, C-Cl in O=CC(=O)Cl 79.3
ΔH = 153.1 - 176.0 = -22.9 kcal/mol